## Reaction enthalpies from bond strengths, calculated (gas phase, 298.15 K, bond dissociation enthalpies in kcal/mol, machine-learned potential, ±0.6 kcal/mol)

NC(=O)N1CCC(O)CC1=O + ClCl → NC(=O)N1CCC(O)(Cl)CC1=O + Cl; broken C-H in NC(=O)N1CCC(O)CC1=O 94.4, Cl-Cl in ClCl 57.8; formed C-Cl in NC(=O)N1CCC(O)(Cl)CC1=O 83.5, H-Cl in Cl 103.0; ΔH 152.2 - 186.5 = -34.3 kcal/mol

N#CC(O)(Cc1ccc([N+](=O)[O-])cc1)C1CC1 + ClCl → Cl + N#CC(O)(Cc1ccc([N+](=O)[O-])cc1)C1(Cl)CC1; broken H-C in N#CC(O)(Cc1ccc([N+](=O)[O-])cc1)C1CC1 108.2, Cl-Cl in ClCl 57.8; formed H-Cl in Cl 103.0, C-Cl in N#CC(O)(Cc1ccc([N+](=O)[O-])cc1)C1(Cl)CC1 90.6; ΔH 166.0 - 193.6 = -27.6 kcal/mol